Calculated positions (Å), relaxed positions (Å), forces (meV/Å, ±9) and work on the way back, half of force times distance (meV), distorted molecules. Atoms in the order of the SMILES, hydrogens last

## CSC(=O)/C=C\CO

atom  x (Å)   y (Å)   z (Å)   x0 (Å)  y0 (Å)  z0 (Å)  Fx (meV/Å)  Fy (meV/Å)  Fz (meV/Å)  work (meV)
C1    1.276   -2.891  -0.371  1.329   -2.889  -0.310  3750        -66         4774        245
S2    1.963   -1.293  -0.625  1.985   -1.234  -0.548  357         1001        434         50
C3    0.552   -0.317  0.040   0.559   -0.308  -0.080  7510        2600        -3695       260
O4    -0.423  -0.846  0.247   -0.472  -0.846  0.279   -7124       -3262       2479        214
C5    0.830   1.111   -0.155  0.773   1.147   -0.183  -1625       2052        315         79
C6    -0.162  2.062   -0.159  -0.208  2.059   -0.104  26          -3896       938         31
C7    -1.609  1.830   0.076   -1.672  1.773   0.126   -1344       -1600       1351        122
O8    -1.961  1.239   1.380   -1.939  1.240   1.406   1113        -345        -495        6
H9    2.064   -3.620  -0.553  2.143   -3.578  -0.513  77          79          20          5
H10   0.957   -3.006  0.711   0.983   -3.004  0.712   259         132         -1337       3
H11   0.543   -3.070  -0.978  0.506   -3.065  -0.995  -4407       -942        -3385       108
H12   1.820   1.473   -0.385  1.792   1.465   -0.359  236         -447        202         1
H13   0.090   3.030   -0.227  0.080   3.097   -0.214  1225        3306        -659        100
H14   -2.262  2.693   -0.015  -2.232  2.701   0.058   511         409         208         17
H15   -2.016  1.135   -0.635  -2.034  1.102   -0.658  108         -418        -785        15
H16   -1.532  0.341   1.421   -1.594  0.340   1.382   -672        1398        -365        27

Sum of the work: 1283 meV. Energy above the relaxed shape: 1238 meV

## N#C[C@@H]1CC[C@H]1c1ccco1

atom  x (Å)   y (Å)   z (Å)   x0 (Å)  y0 (Å)  z0 (Å)  Fx (meV/Å)  Fy (meV/Å)  Fz (meV/Å)  work (meV)
N1    2.246   -3.019  -0.049  2.257   -3.023  -0.044  353         -1272       68          5
C2    1.924   -1.921  0.021   1.955   -1.907  0.015   -330        1300        -381        5
C3    1.521   -0.532  0.074   1.556   -0.515  0.140   -156        -957        4565        140
C4    2.094   0.336   1.417   2.113   0.314   1.322   905         -535        -4071       208
C5    0.735   0.963   1.415   0.729   0.988   1.431   -805        1918        2002        42
C6    0.116   -0.232  0.725   0.121   -0.217  0.670   -1346       288         -2634       71
C7    -1.003  -0.008  -0.314  -0.956  -0.002  -0.311  4197        2788        -296        107
C8    -2.184  -0.547  -0.517  -2.182  -0.558  -0.492  -1145       -2352       1787        34
C9    -2.736  0.023   -1.645  -2.752  0.080   -1.640  -288        4111        -3871       110
C10   -1.868  1.048   -2.164  -1.827  0.970   -2.070  641         -8221       9563        783
O11   -0.670  1.035   -1.362  -0.724  0.938   -1.274  -3008       -2227       1079        237
H12   1.636   -0.034  -0.817  1.712   0.000   -0.806  377         1185        -1910       24
H13   2.981   0.894   1.098   2.978   0.938   1.119   -346        208         506         10
H14   2.347   -0.362  2.160   2.316   -0.327  2.177   -22         -713        1116        -3
H15   0.349   1.213   2.430   0.338   1.191   2.423   51          -210        -677        4
H16   0.719   1.931   0.852   0.674   1.888   0.823   -105        -1125       70          26
H17   -0.242  -1.021  1.392   -0.181  -0.999  1.366   382         144         41          13
H18   -2.586  -1.364  0.158   -2.620  -1.327  0.119   407         1261        -1149       39
H19   -3.723  -0.024  -2.118  -3.715  -0.103  -2.084  395         -613        566         35
H20   -1.885  1.619   -2.899  -1.798  1.669   -2.884  -155        5023        -6376       71

Sum of the work: 1961 meV. Energy above the relaxed shape: 1978 meV